A relaxed molecule: computed positions (Å); atoms in the order of the SMILES, hydrogens last

{"atoms": ["C", "P", "C", "C", "C", "C", "C", "C", "C", "O", "H", "H", "H", "H", "H", "H", "H", "H", "H", "H", "H", "H", "H"],
 "positions": [[1.521, 1.774, -0.332], [0.635, 0.992, 1.072], [1.976, 1.011, 2.326], [0.768, -0.751, 0.567], [-0.184, -1.759, 1.139], [-0.303, -1.386, -0.316], [-1.453, -0.6, -0.77], [-1.996, -0.682, -1.993], [-3.146, 0.152, -2.343], [-3.692, 0.144, -3.426], [1.689, 2.828, -0.109], [0.905, 1.711, -1.227], [2.482, 1.295, -0.526], [2.91, 0.613, 1.927], [1.676, 0.416, 3.188], [2.142, 2.033, 2.662], [1.772, -1.11, 0.364], [0.189, -2.745, 1.372], [-0.957, -1.391, 1.799], [0.067, -2.11, -1.029], [-1.883, 0.097, -0.056], [-1.615, -1.351, -2.754], [-3.501, 0.818, -1.536]]}

SMILES: CP(C)[C@H]1C[C@H]1/C=C/C=O